Reaction enthalpies from bond strengths, computed (gas phase, 298.15 K, bond dissociation enthalpies in kJ/mol, machine-learned potential, ±2 kJ/mol)

C=CCCCc1ccccc1 + C → C=CCC(C)Cc1ccccc1 + [H][H]
Broken: C-H in C=CCCCc1ccccc1 416.3, C-H in C 438.0
Formed: C-C in C=CCC(C)Cc1ccccc1 372.7, H-H in [H][H] 435.4
ΔH = 854.3 - 808.1 = 46.2 kJ/mol